# Enthalpies of isomers, calculated (isolated molecules, 298.15 K, from a machine-learned potential, ±0.2 kcal/mol)

## C7H13NO3S

{"isomer": "CO[C@@H]1CC[C@H](/C=N/O)OSC1", "enthalpy_above_the_lowest_of_these_kcal_per_mol": 0.0}
{"isomer": "CO[C@@H]1CC[C@@H](/C=N\\O)OSC1", "enthalpy_above_the_lowest_of_these_kcal_per_mol": 0.1}
{"isomer": "CO[C@@H]1CC[C@H](/C=N\\O)OSC1", "enthalpy_above_the_lowest_of_these_kcal_per_mol": 0.1}
{"isomer": "CO[C@@H]1CC[C@@H](/C=N/O)OSC1", "enthalpy_above_the_lowest_of_these_kcal_per_mol": 0.1}

## C5H7ClO2

{"isomer": "O=C(O)C[C@@H]1C[C@@H]1Cl", "enthalpy_above_the_lowest_of_these_kcal_per_mol": 0.0}
{"isomer": "O=C(O)C[C@@H]1C[C@H]1Cl", "enthalpy_above_the_lowest_of_these_kcal_per_mol": 0.4}